**Reaction energies, calculated (gas phase, 298.15 K, from a machine-learned potential, ±3 kJ/mol)**

reaction	type	ΔH (kJ/mol)	Gibbs energy of reaction (kJ/mol)
COC(=O)CC(C)CCO + methane, C → CCCC(=O)OC + 1-propanol, CCCO	exchange of groups with methane	27.4	12.2
COC(=O)CC(C)CCO + water, O → CC(CCO)CC(=O)O + methanol, CO	hydrolysis of the C(=O)-O bond	28.3	20.4
COC(=O)CC(C)CCO → COC(=O)CC(C)CC=O + hydrogen, [H][H]	loss of hydrogen from the alcohol	78.5	39.1
COC(=O)CC(C)CCO + methane, C → CCC(C)CC(=O)OC + methanol, CO	exchange of groups with methane	34.6	20.9